Electron affinities of radicals (calculated, isolated molecules, 298.15 K, machine-learned potential, ±0.02 eV)

radical	anion	electron affinity (eV)
CC(C)(C)[CH]C(=O)OCF	CC(C)(C)[CH-]C(=O)OCF	2.090